## Bond strengths (computed, gas phase, 298.15 K, ±2 kJ/mol)

### CC(=O)c1cccc(O)c1

{"bond": "C-C", "radicals_formed": "[CH3] (methyl radical) + O=[C]c1cccc(O)c1", "bond_dissociation_enthalpy_kj_per_mol": 357.1}
{"bond": "O-H", "radicals_formed": "CC(=O)c1cccc([O])c1 + [H] (hydrogen atom)", "bond_dissociation_enthalpy_kj_per_mol": 371.3}
{"bond": "C-H", "radicals_formed": "[CH2]C(=O)c1cccc(O)c1 + [H] (hydrogen atom)", "bond_dissociation_enthalpy_kj_per_mol": 404.3}
{"bond": "C-C", "radicals_formed": "C[C]=O (acetyl radical) + Oc1c[c]ccc1", "bond_dissociation_enthalpy_kj_per_mol": 411.2}
{"bond": "C-O", "radicals_formed": "CC(=O)c1c[c]ccc1 + [OH] (hydroxyl radical)", "bond_dissociation_enthalpy_kj_per_mol": 468.7}
{"bond": "C-H", "radicals_formed": "CC(=O)c1c[c]cc(O)c1 + [H] (hydrogen atom)", "bond_dissociation_enthalpy_kj_per_mol": 472.4}
{"bond": "C-H", "radicals_formed": "CC(=O)c1[c]ccc(O)c1 + [H] (hydrogen atom)", "bond_dissociation_enthalpy_kj_per_mol": 472.6}
{"bond": "C-H", "radicals_formed": "CC(=O)c1[c]c(O)ccc1 + [H] (hydrogen atom)", "bond_dissociation_enthalpy_kj_per_mol": 474.5}
{"bond": "C-H", "radicals_formed": "CC(=O)c1cc[c]c(O)c1 + [H] (hydrogen atom)", "bond_dissociation_enthalpy_kj_per_mol": 477.4}

### CC(C)(C)c1cccc(-c2ccccc2)c1

{"bond": "C-C", "radicals_formed": "[CH3] (methyl radical) + C[C](C)c1cccc(-c2ccccc2)c1", "bond_dissociation_enthalpy_kj_per_mol": 318.4}
{"bond": "C-C", "radicals_formed": "C[C](C)C (tert-butyl radical) + [c]1cccc(-c2ccccc2)c1", "bond_dissociation_enthalpy_kj_per_mol": 411.6}
{"bond": "C-H", "radicals_formed": "[CH2]C(C)(C)c1cccc(-c2ccccc2)c1 + [H] (hydrogen atom)", "bond_dissociation_enthalpy_kj_per_mol": 428.0}
{"bond": "C-H", "radicals_formed": "CC(C)(C)c1[c]c(-c2ccccc2)ccc1 + [H] (hydrogen atom)", "bond_dissociation_enthalpy_kj_per_mol": 465.0}
{"bond": "C-H", "radicals_formed": "CC(C)(C)c1[c]ccc(-c2ccccc2)c1 + [H] (hydrogen atom)", "bond_dissociation_enthalpy_kj_per_mol": 467.1}
{"bond": "C-H", "radicals_formed": "CC(C)(C)c1c[c]cc(-c2ccccc2)c1 + [H] (hydrogen atom)", "bond_dissociation_enthalpy_kj_per_mol": 469.9}
{"bond": "C-H", "radicals_formed": "CC(C)(C)c1cccc(-c2[c]cccc2)c1 + [H] (hydrogen atom)", "bond_dissociation_enthalpy_kj_per_mol": 470.4}
{"bond": "C-H", "radicals_formed": "CC(C)(C)c1cccc(-c2c[c]ccc2)c1 + [H] (hydrogen atom)", "bond_dissociation_enthalpy_kj_per_mol": 470.7}
{"bond": "C-H", "radicals_formed": "CC(C)(C)c1cc[c]c(-c2ccccc2)c1 + [H] (hydrogen atom)", "bond_dissociation_enthalpy_kj_per_mol": 472.3}
{"bond": "C-H", "radicals_formed": "CC(C)(C)c1cccc(-c2cc[c]cc2)c1 + [H] (hydrogen atom)", "bond_dissociation_enthalpy_kj_per_mol": 472.5}
{"bond": "C-C", "radicals_formed": "CC(C)(C)c1c[c]ccc1 + [c]1ccccc1 (phenyl radical)", "bond_dissociation_enthalpy_kj_per_mol": 493.0}